Computed positions (bohr) and forces (hartree/bohr, ±0.00018), distorted molecules. Atoms in the order of the SMILES, hydrogens last

# C/N=C(\N)CCC#N

Energy above the relaxed shape: 0.1010 hartree

atom x y z Fx Fy Fz
C1 2.543 -1.998 3.426 0.0568 -0.0126 0.1364
N2 2.038 -0.813 1.383 -0.1352 0.0951 -0.1838
C3 -0.470 -0.168 0.890 0.0451 -0.0128 0.0910
N4 -2.369 -0.426 2.833 0.0978 -0.0408 0.0335
C5 -1.521 1.113 -1.366 -0.0323 -0.0111 -0.0126
C6 0.534 0.923 -3.364 -0.0124 0.0072 -0.0313
C7 -0.527 1.965 -5.741 -0.0594 0.0841 -0.1137
N8 -1.538 3.117 -7.553 0.0673 -0.0800 0.1190
H9 4.514 -2.634 3.422 -0.0009 0.0015 0.0054
H10 1.442 -3.597 3.750 -0.0256 -0.0293 0.0146
H11 2.361 -0.537 5.068 0.0029 -0.0290 -0.0084
H12 -3.942 0.403 2.661 -0.0553 0.0317 -0.0137
H13 -1.804 -0.569 4.782 -0.0076 0.0015 -0.0504
H14 -2.101 3.279 -0.932 0.0109 -0.0550 -0.0120
H15 -3.379 -0.202 -2.034 0.0475 0.0438 0.0181
H16 2.140 2.052 -2.754 0.0028 -0.0038 -0.0040
H17 1.127 -1.028 -3.814 -0.0021 0.0094 0.0119

# O=C1C[C@@H](C2CC2)C(=O)O1

Energy above the relaxed shape: 0.0971 hartree

atom x y z Fx Fy Fz
O1 3.938 3.332 -3.844 -0.0598 -0.0649 0.0988
C2 2.991 2.125 -1.939 0.1135 0.0334 -0.1196
C3 1.618 3.000 0.234 -0.0696 0.0566 -0.0202
C4 0.675 0.671 1.571 0.0323 0.0339 -0.0608
C5 -1.803 -0.155 0.853 -0.1062 0.0161 -0.0351
C6 -2.711 -2.771 1.262 -0.0637 0.0616 -0.0594
C7 -2.534 -1.741 -1.696 0.0279 0.0147 0.1566
C8 2.549 -1.059 0.584 0.0328 -0.1347 0.0551
O9 2.929 -3.174 1.522 -0.0078 0.0406 -0.0148
O10 3.851 -0.454 -1.454 -0.0231 0.0627 -0.0256
H11 2.702 4.389 1.249 0.0104 -0.0028 0.0093
H12 0.033 4.220 -0.623 0.0170 -0.0173 0.0159
H13 0.761 0.859 3.458 0.0082 0.0010 0.0686
H14 -3.335 1.439 1.243 0.0332 -0.0368 -0.0050
H15 -1.494 -4.165 1.624 0.0452 -0.0499 0.0193
H16 -4.672 -2.895 1.970 0.0167 -0.0045 -0.0058
H17 -0.989 -2.195 -2.641 0.0656 -0.0311 -0.0407
H18 -4.091 -1.456 -2.674 -0.0726 0.0213 -0.0365